## Bond dissociation enthalpies, calculated (isolated molecules, 298.15 K, from a machine-learned potential, ±0.5 kcal/mol)

### CC(C)C1CCN(C(C)(C)C)C(=O)C1

bond	radicals formed	bond dissociation enthalpy (kcal/mol)
C-C	C[C](C)N1CCC(C(C)C)CC1=O + [CH3] (methyl radical)	82.0
C-C	C[CH]C (isopropyl radical) + CC(C)(C)N1CC[CH]CC1=O	85.2
C-N	CC(C)C1CC[N]C(=O)C1 + C[C](C)C (tert-butyl radical)	85.9
C-C	[CH3] (methyl radical) + C[CH]C1CCN(C(C)(C)C)C(=O)C1	88.0
C-H	CC(C)C1C[CH]N(C(C)(C)C)C(=O)C1 + [H] (hydrogen atom)	90.4
C-H	CC(C)C1[CH]C(=O)N(C(C)(C)C)CC1 + [H] (hydrogen atom)	93.4
C-H	CC(C)[C]1CCN(C(C)(C)C)C(=O)C1 + [H] (hydrogen atom)	95.9
C-H	C[C](C)C1CCN(C(C)(C)C)C(=O)C1 + [H] (hydrogen atom)	96.5
C-H	CC(C)C1[CH]CN(C(C)(C)C)C(=O)C1 + [H] (hydrogen atom)	98.9
C-H	[CH2]C(C)(C)N1CCC(C(C)C)CC1=O + [H] (hydrogen atom)	101.5
C-H	[CH2]C(C)C1CCN(C(C)(C)C)C(=O)C1 + [H] (hydrogen atom)	101.6

### CC(=O)NC1OC1S(C)(=O)=O

bond	radicals formed	bond dissociation enthalpy (kcal/mol)
C-S	CC(=O)NC1OC1[S](=O)=O + [CH3] (methyl radical)	73.8
C-S	CC(=O)NC1[CH]O1 + C[S](=O)=O	74.4
C-C	[CH3] (methyl radical) + CS(=O)(=O)C1OC1N[C]=O	90.3
C-N	C[C]=O (acetyl radical) + CS(=O)(=O)C1OC1[NH]	96.0
C-H	[CH2]C(=O)NC1OC1S(C)(=O)=O + [H] (hydrogen atom)	98.3
C-H	CC(=O)NC1O[C]1S(C)(=O)=O + [H] (hydrogen atom)	101.0
C-H	[CH2]S(=O)(=O)C1OC1NC(C)=O + [H] (hydrogen atom)	104.9
C-H	CC(=O)N[C]1OC1S(C)(=O)=O + [H] (hydrogen atom)	105.5
C-N	CC([NH])=O + CS(=O)(=O)C1[CH]O1	106.1
N-H	CC(=O)[N]C1OC1S(C)(=O)=O + [H] (hydrogen atom)	108.7

### NCC(O)CN

bond	radicals formed	bond dissociation enthalpy (kcal/mol)
C-C	[CH2]N + NC[CH]O	79.4
C-N	[NH2] (amino radical) + [CH2]C(O)CN	87.3
C-H	N[CH]C(O)CN + [H] (hydrogen atom)	92.1
C-H	NC[C](O)CN + [H] (hydrogen atom)	93.8
C-O	NC[CH]CN + [OH] (hydroxyl radical)	99.6
N-H	[NH]CC(O)CN + [H] (hydrogen atom)	100.4
O-H	NCC([O])CN + [H] (hydrogen atom)	107.6

### C=CCC(O)S

bond	radicals formed	bond dissociation enthalpy (kcal/mol)
C-C	[CH2]C=C (allyl radical) + O[CH]S	70.3
C-S	C=CC[CH]O + [SH] (sulfanyl radical)	72.1
C-H	C=C[CH]C(O)S + [H] (hydrogen atom)	87.1
S-H	C=CCC(O)[S] + [H] (hydrogen atom)	88.4
C-O	C=CC[CH]S + [OH] (hydroxyl radical)	90.9
C-H	C=CC[C](O)S + [H] (hydrogen atom)	92.2
C-C	[CH]=C (vinyl radical) + [CH2]C(O)S	100.6
O-H	C=CCC([O])S + [H] (hydrogen atom)	104.2
C-H	C=[C]CC(O)S + [H] (hydrogen atom)	108.3
C-H	[CH]=CCC(O)S + [H] (hydrogen atom)	111.2

### CC(=O)C(C)(C)CC(=O)O

bond	radicals formed	bond dissociation enthalpy (kcal/mol)
C-C	C[C](C)C(C)=O + [CH2]C(=O)O	74.9
C-C	C[C](CC(=O)O)C(C)=O + [CH3] (methyl radical)	79.4
C-C	C[C]=O (acetyl radical) + C[C](C)CC(=O)O	80.5
C-C	[CH3] (methyl radical) + CC(C)([C]=O)CC(=O)O	84.6
C-C	[CH2]C(C)(C)C(C)=O + O=[C]O	93.9
C-H	CC(=O)C(C)(C)[CH]C(=O)O + [H] (hydrogen atom)	96.5
C-H	[CH2]C(=O)C(C)(C)CC(=O)O + [H] (hydrogen atom)	96.7
C-H	[CH2]C(C)(CC(=O)O)C(C)=O + [H] (hydrogen atom)	101.5
C-O	CC(=O)C(C)(C)C[C]=O + [OH] (hydroxyl radical)	110.0
O-H	CC(=O)C(C)(C)CC([O])=O + [H] (hydrogen atom)	110.6

### CSCC(N)CC1CC1

bond	radicals formed	bond dissociation enthalpy (kcal/mol)
C-S	[CH3] (methyl radical) + NC(C[S])CC1CC1	73.1
C-S	C[S] + [CH2]C(N)CC1CC1	74.7
C-C	[CH2]SC + N[CH]CC1CC1	76.1
C-C	CSC[CH]N + [CH2]C1CC1	78.5
C-N	CSC[CH]CC1CC1 + [NH2] (amino radical)	85.9
C-H	CSC[C](N)CC1CC1 + [H] (hydrogen atom)	90.3
C-H	[CH2]SCC(N)CC1CC1 + [H] (hydrogen atom)	93.5
C-H	CS[CH]C(N)CC1CC1 + [H] (hydrogen atom)	94.0
C-H	CSCC(N)[CH]C1CC1 + [H] (hydrogen atom)	97.3
C-C	[CH2]C(N)CSC + [CH]1CC1	98.8
N-H	CSCC([NH])CC1CC1 + [H] (hydrogen atom)	101.6
C-H	CSCC(N)C[C]1CC1 + [H] (hydrogen atom)	105.9
C-H	CSCC(N)CC1[CH]C1 + [H] (hydrogen atom)	108.8